Conformers of CC(=O)c1ncn([Si](C)(C)C)n1 (computed, gas phase, atoms numbered as in the SMILES, hydrogens last, machine-learned potential, ±0.1 kcal/mol)

{"conformer": "1", "shape": "C1-C2-C4-N5 2°; C6-N7-Si8-C9 122°", "energy_above_the_lowest_kcal_per_mol": 0.00}
{"conformer": "2", "shape": "C1-C2-C4-N5 178°; C6-N7-Si8-C9 -2°", "energy_above_the_lowest_kcal_per_mol": 0.34}